Computed conformers (gas phase, atoms numbered as in the SMILES, hydrogens last, ±0.4 kJ/mol)

C[C@]12CCC[C@H]1N[C@@H](C(=O)O)[C@@H](CN)C2

| conformer | shape | relative energy (kJ/mol) |
| --- | --- | --- |
| 1 | N7-C8-C9-O10 -162°; C8-C9-O11-H28 -6°; C8-C12-C13-N14 -56°; C12-C13-N14-H32 84°; hydrogen bond O11-H···N7 1.86 Å; hydrogen bond N14-H···O10 2.21 Å | 0.0 |
| 2 | N7-C8-C9-O10 -162°; C8-C9-O11-H28 -5°; C8-C12-C13-N14 -57°; C12-C13-N14-H32 84°; hydrogen bond O11-H···N7 1.85 Å; hydrogen bond N14-H···O10 2.21 Å | 0.6 |
| 3 | N7-C8-C9-O10 -12°; C8-C9-O11-H28 177°; C8-C12-C13-N14 177°; C12-C13-N14-H32 67°; C1 on C2 equatorial; C3 on C2 axial; C5 on C6 equatorial; C9 on C8 equatorial; C13 on C12 axial | 6.6 |
| 4 | N7-C8-C9-O10 -25°; C8-C9-O11-H28 -26°; C8-C12-C13-N14 -85°; C12-C13-N14-H32 -69°; hydrogen bond N7-H···O10 2.13 Å; hydrogen bond O11-H···N14 1.70 Å | 9.5 |
| 5 | N7-C8-C9-O10 157°; C8-C9-O11-H28 -177°; C8-C12-C13-N14 177°; C12-C13-N14-H32 68°; C1 on C2 equatorial; C3 on C2 axial; C5 on C6 equatorial; C9 on C8 equatorial; C13 on C12 axial | 11.5 |

C#C[C@H](O)CC(=O)CC(=O)OC

| conformer | shape | relative energy (kJ/mol) |
| --- | --- | --- |
| 1 | C2-C3-O4-H15 -72°; C2-C3-C5-C6 60°; C3-C5-C6-O7 39°; C5-C6-C8-C9 -58°; C6-C8-C9-O10 3°; hydrogen bond O4-H···O7 2.01 Å | 0.0 |
| 2 | C2-C3-O4-H15 -64°; C2-C3-C5-C6 64°; C3-C5-C6-O7 21°; C5-C6-C8-C9 -172°; C6-C8-C9-O10 -102°; hydrogen bond O4-H···O7 2.06 Å | 1.2 |
| 3 | C2-C3-O4-H15 172°; C2-C3-C5-C6 -177°; C3-C5-C6-O7 -4°; C5-C6-C8-C9 -179°; C6-C8-C9-O10 96°; hydrogen bond O4-H···O7 2.13 Å | 1.4 |
| 4 | C2-C3-O4-H15 -65°; C2-C3-C5-C6 64°; C3-C5-C6-O7 20°; C5-C6-C8-C9 61°; C6-C8-C9-O10 -134°; hydrogen bond O4-H···O7 2.05 Å | 2.1 |
| 5 | C2-C3-O4-H15 173°; C2-C3-C5-C6 -177°; C3-C5-C6-O7 -4°; C5-C6-C8-C9 49°; C6-C8-C9-O10 -121°; hydrogen bond O4-H···O7 2.12 Å | 2.3 |

CC(=O)C[C@H](C)OC(=O)CC1CCC1

| conformer | shape | relative energy (kJ/mol) |
| --- | --- | --- |
| 1 | C1-C2-C4-C5 -158°; C2-C4-C5-C6 -173°; C4-C5-O7-C8 -151°; C5-O7-C8-O9 -4°; O7-C8-C10-C11 -75° | 0.0 |
| 2 | C1-C2-C4-C5 -163°; C2-C4-C5-C6 -174°; C4-C5-O7-C8 -152°; C5-O7-C8-O9 -5°; O7-C8-C10-C11 174° | 0.7 |
| 3 | C1-C2-C4-C5 80°; C2-C4-C5-C6 178°; C4-C5-O7-C8 -93°; C5-O7-C8-O9 -3°; O7-C8-C10-C11 -86° | 0.8 |
| 4 | C1-C2-C4-C5 -161°; C2-C4-C5-C6 -175°; C4-C5-O7-C8 -153°; C5-O7-C8-O9 -3°; O7-C8-C10-C11 -169° | 0.8 |
| 5 | C1-C2-C4-C5 170°; C2-C4-C5-C6 -71°; C4-C5-O7-C8 -157°; C5-O7-C8-O9 2°; O7-C8-C10-C11 -172° | 2.4 |

Brc1ccc(-c2ccco2)s1

| conformer | shape | relative energy (kJ/mol) |
| --- | --- | --- |
| 1 | C4-C5-C6-C7 180° | 0.0 |
| 2 | C4-C5-C6-C7 0° | 1.1 |

COc1ccc(CSC)cc1

| conformer | shape | relative energy (kJ/mol) |
| --- | --- | --- |
| 1 | C1-O2-C3-C4 -180°; C5-C6-C7-S8 -68°; C6-C7-S8-C9 -60° | 0.0 |
| 2 | C1-O2-C3-C4 -180°; C5-C6-C7-S8 -83°; C6-C7-S8-C9 178° | 4.8 |

NC(=O)COC(=O)OCCCO

| conformer | shape | relative energy (kJ/mol) |
| --- | --- | --- |
| 1 | H13-N1-C2-O3 161°; N1-C2-C4-O5 162°; C2-C4-O5-C6 -67°; C4-O5-C6-O7 -5°; O5-C6-O8-C9 -178°; hydrogen bond O12-H···O7 1.99 Å | 0.0 |
| 2 | H13-N1-C2-O3 -2°; N1-C2-C4-O5 -4°; C2-C4-O5-C6 176°; C4-O5-C6-O7 0°; O5-C6-O8-C9 -179° | 2.3 |
| 3 | H13-N1-C2-O3 -8°; N1-C2-C4-O5 -151°; C2-C4-O5-C6 69°; C4-O5-C6-O7 6°; O5-C6-O8-C9 15°; hydrogen bond O12-H···O3 1.92 Å | 3.0 |
| 4 | H13-N1-C2-O3 0°; N1-C2-C4-O5 0°; C2-C4-O5-C6 180°; C4-O5-C6-O7 0°; O5-C6-O8-C9 -175° | 3.2 |
| 5 | H13-N1-C2-O3 172°; N1-C2-C4-O5 -7°; C2-C4-O5-C6 -91°; C4-O5-C6-O7 -4°; O5-C6-O8-C9 178° | 5.1 |